Computed bond strengths (isolated molecules, 298.15 K, some bonds left out, ±0.7 kcal/mol)

COC(=O)Oc1nnc(N(C)C)cc1P(C)C

bond: radicals formed, bond dissociation enthalpy (kcal/mol)
- C-H: COC(=O)Oc1nnc(N(C)C)[c]c1P(C)C + hydrogen atom ([H]), 108.1
- C-O: methoxy radical (C[O]) + CN(C)c1cc(P(C)C)c(O[C]=O)nn1, 101.1
- C-H: [CH2]OC(=O)Oc1nnc(N(C)C)cc1P(C)C + hydrogen atom ([H]), 100.2
- C-O: COC([O])=O + CN(C)c1cc(P(C)C)[c]nn1, 99.6
- C-H: [CH2]P(C)c1cc(N(C)C)nnc1OC(=O)OC + hydrogen atom ([H]), 98.4
- C-N: COC(=O)Oc1nn[c]cc1P(C)C + C[N]C, 97.5
- C-H: [CH2]N(C)c1cc(P(C)C)c(OC(=O)OC)nn1 + hydrogen atom ([H]), 90.6
- C-O: methyl radical ([CH3]) + CN(C)c1cc(P(C)C)c(OC([O])=O)nn1, 87.9
- C-P: COC(=O)Oc1[c]cc(N(C)C)nn1 + C[P]C, 87.1
- C-N: C[N]c1cc(P(C)C)c(OC(=O)OC)nn1 + methyl radical ([CH3]), 74.9
- C-O: CO[C]=O + CN(C)c1cc(P(C)C)c([O])nn1, 74.6
- C-P: COC(=O)Oc1nnc(N(C)C)cc1[P]C + methyl radical ([CH3]), 72.1

COC(=O)c1c(Br)cc2ncc(S(C)(=O)=O)c(O)c2c1OC

- C-H: COC(=O)c1c(Br)[c]c2ncc(S(C)(=O)=O)c(O)c2c1OC + hydrogen atom ([H]), 117.0
- C-O: COC(=O)c1c(Br)cc2ncc(S(C)(=O)=O)[c]c2c1OC + hydroxyl radical ([OH]), 116.9
- C-H: COC(=O)c1c(Br)cc2n[c]c(S(C)(=O)=O)c(O)c2c1OC + hydrogen atom ([H]), 106.7
- C-H: [CH2]S(=O)(=O)c1cnc2cc(Br)c(C(=O)OC)c(OC)c2c1O + hydrogen atom ([H]), 104.1
- C-C: CO[C]=O + COc1[c]c(Br)cc2ncc(S(C)(=O)=O)c(O)c12, 101.3
- C-H: [CH2]Oc1c(C(=O)OC)c(Br)cc2ncc(S(C)(=O)=O)c(O)c12 + hydrogen atom ([H]), 99.5
- C-O: methoxy radical (C[O]) + COc1c([C]=O)c(Br)cc2ncc(S(C)(=O)=O)c(O)c12, 99.0
- C-O: COC(=O)c1[c]c2c(O)c(S(C)(=O)=O)cnc2cc1Br + methoxy radical (C[O]), 97.7
- O-H: COC(=O)c1c(Br)cc2ncc(S(C)(=O)=O)c([O])c2c1OC + hydrogen atom ([H]), 95.3
- C-O: methyl radical ([CH3]) + COc1c(C([O])=O)c(Br)cc2ncc(S(C)(=O)=O)c(O)c12, 88.3
- C-S: COC(=O)c1c(Br)cc2nc[c]c(O)c2c1OC + C[S](=O)=O, 84.1
- C-Br: COC(=O)c1[c]cc2ncc(S(C)(=O)=O)c(O)c2c1OC + bromine atom ([Br]), 80.5
- C-S: COC(=O)c1c(Br)cc2ncc([S](=O)=O)c(O)c2c1OC + methyl radical ([CH3]), 73.5
- C-O: COC(=O)c1c(Br)cc2ncc(S(C)(=O)=O)c(O)c2c1[O] + methyl radical ([CH3]), 55.8

COC(=O)c1c(CN)cccc1CCc1ccccc1

- C-H: COC(=O)c1c(CCc2ccccc2)[c]ccc1CN + hydrogen atom ([H]), 113.0
- C-H: COC(=O)c1c(CN)cccc1CCc1[c]cccc1 + hydrogen atom ([H]), 112.9
- C-H: COC(=O)c1c(CN)[c]ccc1CCc1ccccc1 + hydrogen atom ([H]), 112.9
- C-H: COC(=O)c1c(CN)cccc1CCc1c[c]ccc1 + hydrogen atom ([H]), 112.5
- C-H: COC(=O)c1c(CN)c[c]cc1CCc1ccccc1 + hydrogen atom ([H]), 112.5
- C-H: COC(=O)c1c(CN)cccc1CCc1cc[c]cc1 + hydrogen atom ([H]), 111.9
- C-C: CO[C]=O + NCc1[c]c(CCc2ccccc2)ccc1, 104.0
- C-C: [CH2]Cc1cccc(CN)c1C(=O)OC + phenyl radical ([c]1ccccc1), 103.9
- C-C: COC(=O)c1[c]cccc1CN + [CH2]Cc1ccccc1, 102.9
- N-H: COC(=O)c1c(C[NH])cccc1CCc1ccccc1 + hydrogen atom ([H]), 100.8
- C-H: [CH2]OC(=O)c1c(CN)cccc1CCc1ccccc1 + hydrogen atom ([H]), 99.4
- C-O: methoxy radical (C[O]) + NCc1cccc(CCc2ccccc2)c1[C]=O, 97.7
- C-C: COC(=O)c1[c]cccc1CCc1ccccc1 + [CH2]N, 94.6
- C-H: COC(=O)c1c([CH]Cc2ccccc2)cccc1CN + hydrogen atom ([H]), 91.9
- C-H: COC(=O)c1c(CN)cccc1C[CH]c1ccccc1 + hydrogen atom ([H]), 89.4
- C-O: methyl radical ([CH3]) + NCc1cccc(CCc2ccccc2)c1C([O])=O, 86.7
- C-H: COC(=O)c1c([CH]N)cccc1CCc1ccccc1 + hydrogen atom ([H]), 81.8
- C-N: [CH2]c1cccc(CCc2ccccc2)c1C(=O)OC + amino radical ([NH2]), 75.0
- C-C: [CH2]c1cccc(CN)c1C(=O)OC + benzyl radical ([CH2]c1ccccc1), 67.7

COC(=O)c1c(N)c(CCO)c(C)c(SC)c1NC(C)=O

- C-N: COC(=O)c1[c]c(SC)c(C)c(CCO)c1N + CC([NH])=O, 107.7
- C-N: COC(=O)c1[c]c(CCO)c(C)c(SC)c1NC(C)=O + amino radical ([NH2]), 105.7
- O-H: COC(=O)c1c(N)c(CC[O])c(C)c(SC)c1NC(C)=O + hydrogen atom ([H]), 105.6
- C-C: CO[C]=O + CSc1c(NC(C)=O)[c]c(N)c(CCO)c1C, 105.3
- C-C: COC(=O)c1c(N)[c]c(C)c(SC)c1NC(C)=O + [CH2]CO, 102.9
- C-C: COC(=O)c1c(N)c(CCO)[c]c(SC)c1NC(C)=O + methyl radical ([CH3]), 101.0
- C-H: [CH2]OC(=O)c1c(N)c(CCO)c(C)c(SC)c1NC(C)=O + hydrogen atom ([H]), 99.5
- N-H: COC(=O)c1c(N)c(CCO)c(C)c(SC)c1[N]C(C)=O + hydrogen atom ([H]), 98.2
- C-H: [CH2]C(=O)Nc1c(SC)c(C)c(CCO)c(N)c1C(=O)OC + hydrogen atom ([H]), 97.9
- C-O: methoxy radical (C[O]) + CSc1c(C)c(CCO)c(N)c([C]=O)c1NC(C)=O, 97.8
- C-H: COC(=O)c1c(N)c(C[CH]O)c(C)c(SC)c1NC(C)=O + hydrogen atom ([H]), 95.5
- C-O: [CH2]Cc1c(C)c(SC)c(NC(C)=O)c(C(=O)OC)c1N + hydroxyl radical ([OH]), 95.1
- N-H: COC(=O)c1c([NH])c(CCO)c(C)c(SC)c1NC(C)=O + hydrogen atom ([H]), 95.0
- C-H: [CH2]Sc1c(C)c(CCO)c(N)c(C(=O)OC)c1NC(C)=O + hydrogen atom ([H]), 94.9
- C-H: COC(=O)c1c(N)c([CH]CO)c(C)c(SC)c1NC(C)=O + hydrogen atom ([H]), 90.6
- C-H: [CH2]c1c(CCO)c(N)c(C(=O)OC)c(NC(C)=O)c1SC + hydrogen atom ([H]), 89.5
- C-C: COC(=O)c1c(N)c(CCO)c(C)c(SC)c1N[C]=O + methyl radical ([CH3]), 89.1
- C-S: COC(=O)c1c(NC(C)=O)[c]c(C)c(CCO)c1N + C[S], 86.1
- C-N: COC(=O)c1c([NH])c(SC)c(C)c(CCO)c1N + acetyl radical (C[C]=O), 85.0
- C-C: [CH2]c1c(C)c(SC)c(NC(C)=O)c(C(=O)OC)c1N + [CH2]O, 74.4
- C-O: methyl radical ([CH3]) + CSc1c(C)c(CCO)c(N)c(C([O])=O)c1NC(C)=O, 71.0
- C-S: COC(=O)c1c(N)c(CCO)c(C)c([S])c1NC(C)=O + methyl radical ([CH3]), 59.2

COC(=O)c1c(NN)ncc(NOC(F)[N+](=O)[O-])c1N

- C-C: CO[C]=O + NNc1[c]c(N)c(NOC(F)[N+](=O)[O-])cn1, 112.0
- C-N: COC(=O)c1[c]c(NOC(F)[N+](=O)[O-])cnc1NN + amino radical ([NH2]), 110.9
- C-F: COC(=O)c1c(NN)ncc(NO[CH][N+](=O)[O-])c1N + fluorine atom ([F]), 108.4
- C-H: COC(=O)c1c(NN)n[c]c(NOC(F)[N+](=O)[O-])c1N + hydrogen atom ([H]), 106.6
- C-H: [CH2]OC(=O)c1c(NN)ncc(NOC(F)[N+](=O)[O-])c1N + hydrogen atom ([H]), 100.0
- C-O: methoxy radical (C[O]) + NNc1ncc(NOC(F)[N+](=O)[O-])c(N)c1[C]=O, 98.6
- N-H: COC(=O)c1c(NN)ncc(NOC(F)[N+](=O)[O-])c1[NH] + hydrogen atom ([H]), 96.3
- C-N: COC(=O)c1c(N)[c]cnc1NN + [NH]OC(F)[N+](=O)[O-], 91.2
- C-N: COC(=O)c1[c]ncc(NOC(F)[N+](=O)[O-])c1N + [NH]N, 86.2
- N-H: COC(=O)c1c([N]N)ncc(NOC(F)[N+](=O)[O-])c1N + hydrogen atom ([H]), 82.0
- N-H: COC(=O)c1c(N[NH])ncc(NOC(F)[N+](=O)[O-])c1N + hydrogen atom ([H]), 81.4
- N-H: COC(=O)c1c(NN)ncc([N]OC(F)[N+](=O)[O-])c1N + hydrogen atom ([H]), 72.1
- N-N: COC(=O)c1c([NH])ncc(NOC(F)[N+](=O)[O-])c1N + amino radical ([NH2]), 65.9
- C-O: COC(=O)c1c(NN)ncc(N[O])c1N + O=[N+]([O-])[CH]F, 57.7